Electron affinities of radicals, computed (isolated molecules, 298.15 K, ±0.03 eV)

radical                             anion                                electron affinity (eV)
CC(=O)OC=NOC(=O)C[CH]C#N            CC(=O)OC=NOC(=O)C[CH-]C#N            2.043
CC(=O)CC=NOC(=O)C[CH]C(=O)O         CC(=O)CC=NOC(=O)C[CH-]C(=O)O         2.101
[CH2]C(=O)ON=COC(C)=O               [CH2-]C(=O)ON=COC(C)=O               2.118
[CH2]C(=O)OCC(=O)ON=CC(F)(F)F       [CH2-]C(=O)OCC(=O)ON=CC(F)(F)F       2.216
[CH2]C(=O)ON=CCC(C)=O               [CH2-]C(=O)ON=CCC(C)=O               2.235
[CH2]C(=O)ON=CBr                    [CH2-]C(=O)ON=CBr                    2.261
CC(=O)O[CH]C(=O)ON=Cc1ccncc1        CC(=O)O[CH-]C(=O)ON=Cc1ccncc1        2.304
[CH2]C(=O)OCC(=O)ON=Cc1ccncc1       [CH2-]C(=O)OCC(=O)ON=Cc1ccncc1       2.335
[CH2]C(=O)CCC(=O)ON=COC(F)(F)F      [CH2-]C(=O)CCC(=O)ON=COC(F)(F)F      2.365
[CH2]C(=O)CC=NOC(C)=O               [CH2-]C(=O)CC=NOC(C)=O               2.410
[CH2]C(=O)OCC(=O)ON=Cc1ccc(C#N)cc1  [CH2-]C(=O)OCC(=O)ON=Cc1ccc(C#N)cc1  2.410
CC(=O)O[CH]C(=O)ON=CC(F)(F)F        CC(=O)O[CH-]C(=O)ON=CC(F)(F)F        2.436
CC(=O)C[CH]C(=O)ON=COC(F)(F)F       CC(=O)C[CH-]C(=O)ON=COC(F)(F)F       2.503
[CH2]C(=O)CC(=O)ON=CC#N             [CH2-]C(=O)CC(=O)ON=CC#N             2.510
CC(=O)[CH]CC(=O)ON=COC(F)(F)F       CC(=O)[CH-]CC(=O)ON=COC(F)(F)F       2.514
CC(=O)O[CH]C(=O)ON=Cc1ccc(C#N)cc1   CC(=O)O[CH-]C(=O)ON=Cc1ccc(C#N)cc1   2.543
[CH2]C(=O)NC=NOC(=O)CBr             [CH2-]C(=O)NC=NOC(=O)CBr             2.543
CC(=O)NC=NOC(=O)[CH]Br              CC(=O)NC=NOC(=O)[CH-]Br              2.545
CC(=O)OC=NOC(=O)[CH]CC#N            CC(=O)OC=NOC(=O)[CH-]CC#N            2.585
CC(=O)OC=NOC(=O)[CH]c1ccncc1        CC(=O)OC=NOC(=O)[CH-]c1ccncc1        2.655
CC(=O)[CH]C=NOC(=O)CCC(=O)O         CC(=O)[CH-]C=NOC(=O)CCC(=O)O         2.745
CC(=O)[CH]C=NOC(C)=O                CC(=O)[CH-]C=NOC(C)=O                2.758
[CH2]C(=O)OC=NOC(C)=O               [CH2-]C(=O)OC=NOC(C)=O               2.803
CC(=O)CC=NOC(=O)[CH]CC(=O)O         CC(=O)CC=NOC(=O)[CH-]CC(=O)O         2.838
[CH2]C(=O)OC=NOC(=O)Cc1ccncc1       [CH2-]C(=O)OC=NOC(=O)Cc1ccncc1       2.970
[CH2]C(=O)OC=NOC(=O)CCC#N           [CH2-]C(=O)OC=NOC(=O)CCC#N           3.033
CC(=O)[CH]C(=O)ON=CC#N              CC(=O)[CH-]C(=O)ON=CC#N              3.383
CC(=O)[N]C=NOC(=O)CBr               CC(=O)[N-]C=NOC(=O)CBr               3.621
CC(=O)CC=NOC(=O)CCC([O])=O          CC(=O)CC=NOC(=O)CCC(=O)[O-]          4.084